Enthalpies of homolysis, calculated (gas phase, 298.15 K, machine-learned potential, ±0.03 eV):

CC(=O)Nc1ccc2cc(S(C)(=O)=O)oc2c1:

bond  radicals formed                                             enthalpy of homolysis (eV)
C-C   methyl radical ([CH3]) + CS(=O)(=O)c1cc2ccc(N[C]=O)cc2o1    3.838
C-N   acetyl radical (C[C]=O) + CS(=O)(=O)c1cc2ccc([NH])cc2o1     3.574
C-N   CC([NH])=O + CS(=O)(=O)c1cc2cc[c]cc2o1                      4.783
C-S   CC(=O)Nc1ccc2c[c]oc2c1 + C[S](=O)=O                         3.732
C-S   CC(=O)Nc1ccc2cc([S](=O)=O)oc2c1 + methyl radical ([CH3])    3.183
C-H   [CH2]C(=O)Nc1ccc2cc(S(C)(=O)=O)oc2c1 + hydrogen atom ([H])  4.245
N-H   CC(=O)[N]c1ccc2cc(S(C)(=O)=O)oc2c1 + hydrogen atom ([H])    4.144
C-H   CC(=O)Nc1[c]cc2cc(S(C)(=O)=O)oc2c1 + hydrogen atom ([H])    4.929
C-H   CC(=O)Nc1c[c]c2cc(S(C)(=O)=O)oc2c1 + hydrogen atom ([H])    4.946
C-H   CC(=O)Nc1ccc2[c]c(S(C)(=O)=O)oc2c1 + hydrogen atom ([H])    5.279
C-H   [CH2]S(=O)(=O)c1cc2ccc(NC(C)=O)cc2o1 + hydrogen atom ([H])  4.517
C-H   CC(=O)Nc1[c]c2oc(S(C)(=O)=O)cc2cc1 + hydrogen atom ([H])    5.018

N#Cc1nc2cnc(CN)cc2s1:

bond  radicals formed                                  enthalpy of homolysis (eV)
C-C   [C]#N + NCc1cc2s[c]nc2cn1                        5.470
C-C   N#Cc1nc2cn[c]cc2s1 + [CH2]N                      4.088
C-N   [CH2]c1cc2sc(C#N)nc2cn1 + amino radical ([NH2])  3.233
C-H   N#Cc1nc2[c]nc(CN)cc2s1 + hydrogen atom ([H])     4.669
C-H   N#Cc1nc2cnc([CH]N)cc2s1 + hydrogen atom ([H])    3.262
N-H   N#Cc1nc2cnc(C[NH])cc2s1 + hydrogen atom ([H])    4.319
C-H   N#Cc1nc2cnc(CN)[c]c2s1 + hydrogen atom ([H])     4.949